# Reaction enthalpies from bond strengths, computed (isolated molecules, 298.15 K, bond dissociation enthalpies in kcal/mol, from a machine-learned potential, ±0.5 kcal/mol)

CC(C)c1ncno1 + water (O) -> CC(CO)c1ncno1 + hydrogen ([H][H]); broken C-H in CC(C)c1ncno1 102.7, O-H in water (O) 118.6; formed C-O in CC(CO)c1ncno1 97.6, H-H in hydrogen ([H][H]) 104.1; ΔH 221.3 - 201.7 = 19.6 kcal/mol